Reaction enthalpies from bond strengths (calculated, gas phase, 298.15 K, bond dissociation enthalpies in kJ/mol, machine-learned potential, ±2 kJ/mol)

CN(C)c1ccc(C#N)nc1 + S → N#Cc1ccc(S)cn1 + CNC
Broken: C-N in CN(C)c1ccc(C#N)nc1 408.6, S-H in S 380.5
Formed: C-S in N#Cc1ccc(S)cn1 370.8, N-H in CNC 392.6
ΔH = 789.1 - 763.4 = 25.7 kJ/mol

COC(C)CS + Br → COC(C)CBr + S
Broken: C-S in COC(C)CS 320.7, Br-H in Br 364.7
Formed: C-Br in COC(C)CBr 300.7, S-H in S 380.5
ΔH = 685.4 - 681.2 = 4.2 kJ/mol

CC(=O)C1CNCNC1 + Cl → CC(=O)Cl + C1CNCNC1
Broken: C-C in CC(=O)C1CNCNC1 352.4, Cl-H in Cl 431.1
Formed: C-Cl in CC(=O)Cl 352.4, C-H in C1CNCNC1 419.3
ΔH = 783.5 - 771.7 = 11.8 kJ/mol

CS(=O)(=O)c1ccc2ccc(C(N)=O)cc2n1 + ClCl → NC(=O)Cl + CS(=O)(=O)c1ccc2ccc(Cl)cc2n1
Broken: C-C in CS(=O)(=O)c1ccc2ccc(C(N)=O)cc2n1 421.4, Cl-Cl in ClCl 242.0
Formed: C-Cl in NC(=O)Cl 353.2, C-Cl in CS(=O)(=O)c1ccc2ccc(Cl)cc2n1 404.1
ΔH = 663.4 - 757.3 = -93.9 kJ/mol